Computed reaction energies (isolated molecules, 298.15 K, machine-learned potential, ±0.6 kcal/mol):

reaction                                                                          type                                              reaction enthalpy (kcal/mol)  ΔG (kcal/mol)  log10 K
CC(CCN)CC1CC1 + hydrogen, [H][H] -> CC(C)CC(C)CCN                                 opening of the three-membered ring with hydrogen  -37.3                         -28.9          21.2
CC(CCN)CC1CC1 + chlorine, ClCl -> CC(Cl)(CCN)CC1CC1 + hydrogen chloride, Cl       chlorination of a saturated carbon                -33.6                         -32.5          23.8
C=CN1CCNC1 + chlorine, ClCl -> C=CN1CNCC1Cl + hydrogen chloride, Cl               chlorination of a saturated carbon                -35.8                         -35.3          25.8
C=CN1CCNC1 + hydrogen bromide, Br -> CC(Br)N1CCNC1                                addition of hydrogen bromide to the C=C bond      -21.5                         -10.6          7.8
CSC1CCN(S)C1 + chlorine, ClCl -> SN1CCC(SCCl)C1 + hydrogen chloride, Cl           chlorination of a saturated carbon                -27.3                         -26.6          19.5
CSC1CCN(S)C1 + chlorine, ClCl -> CSC1CC(Cl)N(S)C1 + hydrogen chloride, Cl         chlorination of a saturated carbon                -35.1                         -34.3          25.1
CSc1cccnc1S + nitric acid, O[N+](=O)[O-] -> CSc1cc([N+](=O)[O-])cnc1S + water, O  nitration of the aromatic ring with nitric acid   -28.1                         -26.8          19.6
CSc1cccnc1S + chlorine, ClCl -> CSc1ccc(Cl)nc1S + hydrogen chloride, Cl           chlorination of the aromatic ring                 -30.4                         -29.9          21.9